## Conformers, calculated (gas phase, atoms numbered as in the SMILES, hydrogens last, ±0.4 kJ/mol)

### COC(=O)[C@H]1C[C@H](C[C@H](O)C(C)=O)C[C@@]1(O)NC(C)=O

conformer: shape | energy above the lowest (kJ/mol)
1: C1-O2-C3-O4 -1°; O2-C3-C5-C6 120°; C6-C7-C8-C9 74°; C7-C8-C9-O10 -59°; C8-C9-O10-H31 -127°; hydrogen bond O10-H···O13 1.97 Å; hydrogen bond O16-H···O20 2.02 Å; hydrogen bond N17-H···O4 2.00 Å | 0.00
2: C1-O2-C3-O4 0°; O2-C3-C5-C6 164°; C6-C7-C8-C9 173°; C7-C8-C9-O10 -58°; C8-C9-O10-H31 -124°; hydrogen bond O10-H···O13 1.98 Å; hydrogen bond O16-H···O20 1.98 Å | 3.87
3: C1-O2-C3-O4 -1°; O2-C3-C5-C6 -22°; C6-C7-C8-C9 173°; C7-C8-C9-O10 -58°; C8-C9-O10-H31 -125°; hydrogen bond O10-H···O13 1.98 Å; hydrogen bond O16-H···O20 1.94 Å | 6.51
4: C1-O2-C3-O4 -7°; O2-C3-C5-C6 148°; C6-C7-C8-C9 76°; C7-C8-C9-O10 -57°; C8-C9-O10-H31 -128°; hydrogen bond O10-H···O13 1.97 Å; hydrogen bond O16-H···O20 1.90 Å | 9.96
5: C1-O2-C3-O4 0°; O2-C3-C5-C6 -3°; C6-C7-C8-C9 59°; C7-C8-C9-O10 -172°; C8-C9-O10-H31 -96°; hydrogen bond O10-H···O13 2.08 Å; hydrogen bond O16-H···O20 1.96 Å; hydrogen bond N17-H···O4 2.06 Å | 13.66

### COC(=O)[C@H]1C[C@H](C[C@@H](O)C(C)=O)C[C@]1(O)NC(C)=O

1: C1-O2-C3-O4 3°; O2-C3-C5-C6 -7°; C6-C7-C8-C9 67°; C7-C8-C9-O10 57°; C8-C9-O10-H31 124°; hydrogen bond O10-H···O13 1.98 Å; hydrogen bond O16-H···O20 2.10 Å; hydrogen bond N17-H···O4 2.20 Å | 0.00
2: C1-O2-C3-O4 1°; O2-C3-C5-C6 80°; C6-C7-C8-C9 -79°; C7-C8-C9-O10 51°; C8-C9-O10-H31 -107°; hydrogen bond O10-H···O20 1.87 Å; hydrogen bond O16-H···O4 1.82 Å | 0.07
3: C1-O2-C3-O4 -7°; O2-C3-C5-C6 95°; C6-C7-C8-C9 63°; C7-C8-C9-O10 55°; C8-C9-O10-H31 125°; hydrogen bond O10-H···O13 1.98 Å; hydrogen bond O16-H···O4 1.81 Å | 3.39
4: C1-O2-C3-O4 3°; O2-C3-C5-C6 -9°; C6-C7-C8-C9 163°; C7-C8-C9-O10 -59°; C8-C9-O10-H31 125°; hydrogen bond O10-H···O13 1.98 Å; hydrogen bond O16-H···O20 2.10 Å; hydrogen bond N17-H···O4 2.23 Å | 5.08
5: C1-O2-C3-O4 1°; O2-C3-C5-C6 53°; C6-C7-C8-C9 66°; C7-C8-C9-O10 57°; C8-C9-O10-H31 124°; hydrogen bond O10-H···O13 1.98 Å; hydrogen bond O16-H···O4 2.16 Å | 14.22

### COC(=O)[C@H]1C[C@H](C[C@@H](O)C(C)=O)C[C@@]1(O)NC(C)=O

1: C1-O2-C3-O4 -1°; O2-C3-C5-C6 144°; C6-C7-C8-C9 165°; C7-C8-C9-O10 61°; C8-C9-O10-H31 126°; hydrogen bond O10-H···O13 1.96 Å; hydrogen bond O16-H···O20 1.98 Å | 0.00
2: C1-O2-C3-O4 -1°; O2-C3-C5-C6 57°; C6-C7-C8-C9 164°; C7-C8-C9-O10 60°; C8-C9-O10-H31 125°; hydrogen bond O10-H···O13 1.97 Å; hydrogen bond O16-H···O20 1.85 Å; hydrogen bond N17-H···O4 2.02 Å | 3.70
3: C1-O2-C3-O4 -1°; O2-C3-C5-C6 58°; C6-C7-C8-C9 163°; C7-C8-C9-O10 56°; C8-C9-O10-H31 126°; hydrogen bond O10-H···O13 1.97 Å; hydrogen bond O16-H···O20 1.85 Å; hydrogen bond N17-H···O4 2.02 Å | 3.76
4: C1-O2-C3-O4 -2°; O2-C3-C5-C6 126°; C6-C7-C8-C9 -179°; C7-C8-C9-O10 173°; C8-C9-O10-H31 36°; hydrogen bond O16-H···O20 2.00 Å; hydrogen bond N17-H···O4 2.04 Å | 11.89
5: C1-O2-C3-O4 0°; O2-C3-C5-C6 -4°; C6-C7-C8-C9 64°; C7-C8-C9-O10 63°; C8-C9-O10-H31 -165°; hydrogen bond O16-H···O20 1.96 Å; hydrogen bond N17-H···O4 2.05 Å | 12.10